Calculated conformers of CC(=O)O/C=C\[C@H]1C[C@@H]1C(F)F (gas phase, atoms numbered as in the SMILES, hydrogens last, machine-learned potential, ±0.004 eV):

| conformer | shape | energy above the lowest (eV) |
| --- | --- | --- |
| 1 | C1-C2-O4-C5 179°; C2-O4-C5-C6 179°; C5-C6-C7-C8 149°; C8-C9-C10-F11 85° | 0.000 |
| 2 | C1-C2-O4-C5 178°; C2-O4-C5-C6 174°; C5-C6-C7-C8 -122°; C8-C9-C10-F11 -157° | 0.057 |
| 3 | C1-C2-O4-C5 177°; C2-O4-C5-C6 176°; C5-C6-C7-C8 -130°; C8-C9-C10-F11 -37° | 0.058 |
| 4 | C1-C2-O4-C5 180°; C2-O4-C5-C6 180°; C5-C6-C7-C8 -149°; C8-C9-C10-F11 -33° | 0.075 |
| 5 | C1-C2-O4-C5 -178°; C2-O4-C5-C6 -177°; C5-C6-C7-C8 70°; C8-C9-C10-F11 -154° | 0.094 |